**Proton affinities, calculated (gas phase, 298.15 K, ±1.8 kJ/mol)**

CC(C)C1CN1O:

ion formed: atom; proton affinity (kJ/mol)
CC(C)C1C[NH+]1O: N; 892
CC(C)C1CN1[OH2+]: O; 773

CC(C)N1CC1:

CC(C)[NH+]1CC1: N; 949